## Reaction energies, calculated (gas phase, 298.15 K, ±0.5 to 1 kcal/mol)

reaction: type | ΔH (kcal/mol)
CC(=O)C(c1ccccn1)(c1nnns1)C(Cl)N(C)C + Cl → CC(=O)C(CN(C)C)(c1ccccn1)c1nnns1 + ClCl: reverse of the chlorination of a saturated carbon | 28.8
CC(=NO)C(CN(C)C)(c1ccccn1)c1nnns1 + O → CC(=O)C(CN(C)C)(c1ccccn1)c1nnns1 + NO: reverse of the oxime formation | 7.5
CC(O)C(CN(C)C)(c1ccccn1)c1nnns1 → CC(=O)C(CN(C)C)(c1ccccn1)c1nnns1 + [H][H]: reverse of the hydrogenation of the C=O bond | 14.8
CN(C)CC(C(=O)CCl)(c1ccccn1)c1nnns1 + Cl → CC(=O)C(CN(C)C)(c1ccccn1)c1nnns1 + ClCl: reverse of the chlorination of a saturated carbon | 22.9
COC(C)(O)C(CN(C)C)(c1ccccn1)c1nnns1 → CC(=O)C(CN(C)C)(c1ccccn1)c1nnns1 + CO: reverse of the addition of methanol to the carbonyl group | 7.1
CC(=O)C(CN(C)C)(c1cccc(Cl)n1)c1nnns1 + Cl → CC(=O)C(CN(C)C)(c1ccccn1)c1nnns1 + ClCl: reverse of the chlorination of the aromatic ring | 28.4
CN(C)CC(c1ccccn1)(c1nnns1)C(C)(O)C#N → CC(=O)C(CN(C)C)(c1ccccn1)c1nnns1 + C#N: reverse of the addition of hydrogen cyanide to the carbonyl group | 9.1
CN(C)CC(c1ccccn1)(c1nnns1)C(C)(O)O → CC(=O)C(CN(C)C)(c1ccccn1)c1nnns1 + O: reverse of the hydration of the carbonyl group | 5.2
CC(CCl)C(NC(=O)c1ccccc1)N(C)C + Cl → CC(C)C(NC(=O)c1ccccc1)N(C)C + ClCl: reverse of the chlorination of a saturated carbon | 28.0
CC(C)C(NC(=O)c1ccc([N+](=O)[O-])cc1)N(C)C + O → CC(C)C(NC(=O)c1ccccc1)N(C)C + O[N+](=O)[O-]: reverse of the nitration of the aromatic ring with nitric acid | 29.7
CC(C)C(Cl)(NC(=O)c1ccccc1)N(C)C + Cl → CC(C)C(NC(=O)c1ccccc1)N(C)C + ClCl: reverse of the chlorination of a saturated carbon | 29.3
CC(C)C(NC(=O)c1cccc(Cl)c1)N(C)C + Cl → CC(C)C(NC(=O)c1ccccc1)N(C)C + ClCl: reverse of the chlorination of the aromatic ring | 29.0
CC(C)C + CN(C)CNC(=O)c1ccccc1 → CC(C)C(NC(=O)c1ccccc1)N(C)C + C: reverse of the exchange of groups with methane | -5.1
CC(C)C(NC(=O)c1ccc(Cl)cc1)N(C)C + Cl → CC(C)C(NC(=O)c1ccccc1)N(C)C + ClCl: reverse of the chlorination of the aromatic ring | 29.1
CC(C)C(NC(=O)c1ccccc1[N+](=O)[O-])N(C)C + O → CC(C)C(NC(=O)c1ccccc1)N(C)C + O[N+](=O)[O-]: reverse of the nitration of the aromatic ring with nitric acid | 25.6
CC(C)C(N)N(C)C + O=C(O)c1ccccc1 → CC(C)C(NC(=O)c1ccccc1)N(C)C + O: reverse of the hydrolysis of the C(=O)-N bond | -6.2
CC(C)C=COC(N)C(C)O → C=CC(N)OC=CC(C)C + O: reverse of the addition of water to the C=C bond | 14.4
C=CC(N)(Cl)OC=CC(C)C + Cl → C=CC(N)OC=CC(C)C + ClCl: reverse of the chlorination of a saturated carbon | 31.0
C=CC(N)OC(Br)CC(C)C → C=CC(N)OC=CC(C)C + Br: reverse of the addition of hydrogen bromide to the C=C bond | 18.8
C=CC(N)OC(Br)C(Br)C(C)C → C=CC(N)OC=CC(C)C + BrBr: reverse of the addition of bromine to the C=C bond | 28.6
CC(C)C=COC(N)CCO → C=CC(N)OC=CC(C)C + O: reverse of the addition of water to the C=C bond | 11.7
C=CC(N)OC=CC(C)CCl + Cl → C=CC(N)OC=CC(C)C + ClCl: reverse of the chlorination of a saturated carbon | 29.0
CC(C)C=COC(N)C(C)Cl → C=CC(N)OC=CC(C)C + Cl: reverse of the addition of hydrogen chloride to the C=C bond | 18.3
CCC(N)OC=CC(C)C → C=CC(N)OC=CC(C)C + [H][H]: reverse of the hydrogenation of the C=C bond | 31.9
C=CCC(O)(CN)OC → C=CCC(=O)CN + CO: reverse of the addition of methanol to the carbonyl group | 12.7
C=CCC(O)(C#N)CN → C=CCC(=O)CN + C#N: reverse of the addition of hydrogen cyanide to the carbonyl group | 13.8
NCC(=O)CCCO → C=CCC(=O)CN + O: reverse of the addition of water to the C=C bond | 10.6
CC(Br)CC(=O)CN → C=CCC(=O)CN + Br: reverse of the addition of hydrogen bromide to the C=C bond | 20.1
C=C + CCC(=O)CN → C=CCC(=O)CN + C: reverse of the exchange of groups with methane | -4.1
NCC(=O)CCCBr → C=CCC(=O)CN + Br: reverse of the addition of hydrogen bromide to the C=C bond | 18.7
CC(O)CC(=O)CN → C=CCC(=O)CN + O: reverse of the addition of water to the C=C bond | 15.4
C=CCC(C)=O + CN → C=CCC(=O)CN + C: reverse of the exchange of groups with methane | -4.9